Calculated enthalpies of isomers (isolated molecules, 298.15 K)

C7H10ClFO (±0.8 kJ/mol)

| isomer | enthalpy above the lowest of these (kJ/mol) |
| --- | --- |
| C=C[C@@H](CCl)O/C=C\CF | 4.5 |
| C=C[C@@H](CCl)O/C=C/CF | 0.0 |

C13H21F6NO3 (±1.4 kJ/mol)

| isomer | enthalpy above the lowest of these (kJ/mol) |
| --- | --- |
| CN1CC[C@@](O)([C@](C)(CCCOC(F)(F)F)COC(F)(F)F)C1 | 0.0 |
| CN1CC[C@@](O)([C@@](C)(CCCOC(F)(F)F)COC(F)(F)F)C1 | 5.5 |

C5H5NO2S (±1.7 kJ/mol)

| isomer | enthalpy above the lowest of these (kJ/mol) |
| --- | --- |
| NC(=O)c1coc(S)c1 | 67.7 |
| Cc1cc(C(=O)O)ns1 | 2.9 |
| COC(=O)c1ccsn1 | 63.4 |
| CC(=O)Sc1cnoc1 | 200.1 |
| O=C(O)c1cc(S)c[nH]1 | 0.0 |

C8H11F2NO (±2 kJ/mol)

| isomer | enthalpy above the lowest of these (kJ/mol) |
| --- | --- |
| O=C1N[C@@H](C(F)F)[C@@H]1C1CCC1 | 35.2 |
| NC[C@@H](Cc1ccco1)C(F)F | 0.0 |
| CC(C)(C)c1cc(C(F)F)no1 | 55.8 |

C7H9ClO2 (±1.9 kJ/mol)

| isomer | enthalpy above the lowest of these (kJ/mol) |
| --- | --- |
| C=CO[C@@H](/C=C\Cl)[C@@H]1CO1 | 257.4 |
| C#CCC[C@@H](Cl)OC(C)=O | 102.8 |
| C=C(C)C(=O)CCC(=O)Cl | 0.0 |
| C=C[C@@H](CCl)O/C=C/C=O | 143.6 |
| C=C(C)COC(=O)/C=C/Cl | 63.3 |

C13H17N6O3PS (±1.4 kJ/mol)

| isomer | enthalpy above the lowest of these (kJ/mol) |
| --- | --- |
| Cc1nc(/N=N\c2nc(C(=O)OCP(C)C)ns2)cnc1CCO | 22.0 |
| Cc1nc(/N=N/c2nc(C(=O)OCP(C)C)ns2)cnc1CCO | 0.0 |

C6H10FN (±0.8 kJ/mol)

| isomer | enthalpy above the lowest of these (kJ/mol) |
| --- | --- |
| FC/N=C\C1CCC1 | 19.7 |
| FC/N=C/C1CCC1 | 0.0 |

C7H14NP (±0.8 kJ/mol)

| isomer | enthalpy above the lowest of these (kJ/mol) |
| --- | --- |
| C=C(C)C/N=C/P(C)C | 0.0 |
| C=C(C)C/N=C\P(C)C | 10.2 |